# Conformers (calculated, gas phase, atoms numbered as in the SMILES, hydrogens last, ±0.004 eV)

## CS[C@@]1(F)CCC[C@@H](F)C1

conformer	shape	ΔE (eV)
1	C1-S2-C3-F4 63°; S2 on C3 equatorial; F4 on C3 axial; F9 on C8 equatorial	0.000
2	C1-S2-C3-F4 -59°; S2 on C3 axial; F4 on C3 equatorial; F9 on C8 axial	0.078
3	C1-S2-C3-F4 76°; S2 on C3 axial; F4 on C3 equatorial; F9 on C8 axial	0.078
4	C1-S2-C3-F4 176°; S2 on C3 equatorial; F4 on C3 axial; F9 on C8 equatorial	0.127
5	C1-S2-C3-F4 55°	0.218

## CS[C@@]1(F)CCC[C@H](F)C1

conformer	shape	ΔE (eV)
1	C1-S2-C3-F4 66°; S2 on C3 axial; F4 on C3 equatorial; F9 on C8 equatorial	0.000
2	C1-S2-C3-F4 61°; S2 on C3 equatorial; F4 on C3 axial; F9 on C8 axial	0.067
3	C1-S2-C3-F4 -172°; S2 on C3 equatorial; F4 on C3 axial; F9 on C8 axial	0.194
4	C1-S2-C3-F4 -55°	0.239
5	C1-S2-C3-F4 -56°	0.249

## CS(=O)(=O)[C@@H]1C[C@@H](F)CCC1=O

conformer	shape	ΔE (eV)
1	C1-S2-C5-C6 -166°	0.000
2	C1-S2-C5-C6 -178°	0.042
3	C1-S2-C5-C6 -170°	0.048
4	C1-S2-C5-C6 71°	0.086
5	C1-S2-C5-C6 -76°	0.133

## NCN(N)[C@@]12CNCC[C@@H]1CC[C@H](C(N)=O)C2

conformer	shape	ΔE (eV)
1	H18-N1-C2-N3 171°; N1-C2-N3-N4 -76°; C2-N3-N4-H22 150°; C2-N3-C5-C6 56°; C12-C13-C14-N15 129°; N3 on C5 equatorial; C17 on C5 axial; C11 on C10 equatorial; N3 on C5 axial; C6 on C5 equatorial; C9 on C10 axial; C14 on C13 equatorial	0.000
2	H18-N1-C2-N3 75°; N1-C2-N3-N4 -66°; C2-N3-N4-H22 -145°; C2-N3-C5-C6 -76°; C12-C13-C14-N15 110°; N3 on C5 equatorial; C17 on C5 axial; C11 on C10 equatorial; N3 on C5 axial; C6 on C5 equatorial; C9 on C10 axial; C14 on C13 equatorial	0.021
3	H18-N1-C2-N3 -56°; N1-C2-N3-N4 69°; C2-N3-N4-H22 89°; C2-N3-C5-C6 71°; C12-C13-C14-N15 16°; N3 on C5 axial; C17 on C5 equatorial; C11 on C10 axial; N3 on C5 equatorial; C6 on C5 axial; C9 on C10 equatorial; C14 on C13 axial	0.029
4	H18-N1-C2-N3 -77°; N1-C2-N3-N4 78°; C2-N3-N4-H22 -148°; C2-N3-C5-C6 72°; C12-C13-C14-N15 180°; N3 on C5 axial; C17 on C5 equatorial; C11 on C10 axial; N3 on C5 equatorial; C6 on C5 axial; C9 on C10 equatorial; C14 on C13 axial	0.148

## NCN(N)[C@@]12CNCC[C@H]1CC[C@@H](C(N)=O)C2

conformer	shape	ΔE (eV)
1	H18-N1-C2-N3 -56°; N1-C2-N3-N4 69°; C2-N3-N4-H22 -141°; C2-N3-C5-C6 -79°; C12-C13-C14-N15 -8°; N3 on C5 axial; C17 on C5 equatorial; C11 on C10 equatorial; N3 on C5 axial; C6 on C5 equatorial; C9 on C10 equatorial; C14 on C13 axial; hydrogen bond N4-H···O16 2.00 Å	0.000
2	H18-N1-C2-N3 152°; N1-C2-N3-N4 -51°; C2-N3-N4-H22 42°; C2-N3-C5-C6 -61°; C12-C13-C14-N15 86°; hydrogen bond N1-H···N7 2.13 Å; hydrogen bond N4-H···N1 2.25 Å	0.044
3	H18-N1-C2-N3 -61°; N1-C2-N3-N4 -72°; C2-N3-N4-H22 -89°; C2-N3-C5-C6 50°; C12-C13-C14-N15 -96°; hydrogen bond N4-H···N7 2.23 Å	0.084
4	H18-N1-C2-N3 -165°; N1-C2-N3-N4 66°; C2-N3-N4-H22 50°; C2-N3-C5-C6 65°; C12-C13-C14-N15 -103°	0.114
5	H18-N1-C2-N3 -73°; N1-C2-N3-N4 47°; C2-N3-N4-H22 -86°; C2-N3-C5-C6 41°; C12-C13-C14-N15 70°	0.178

## NCN(N)[C@@]12CNCC[C@H]1CC[C@H](C(N)=O)C2

conformer	shape	ΔE (eV)
1	H18-N1-C2-N3 165°; N1-C2-N3-N4 -52°; C2-N3-N4-H22 -84°; C2-N3-C5-C6 -75°; C12-C13-C14-N15 -129°; N3 on C5 axial; C17 on C5 equatorial; C11 on C10 equatorial; N3 on C5 axial; C6 on C5 equatorial; C9 on C10 equatorial; C14 on C13 equatorial; hydrogen bond N1-H···N7 2.11 Å; hydrogen bond N4-H···N1 2.22 Å	0.000
2	H18-N1-C2-N3 68°; N1-C2-N3-N4 -61°; C2-N3-N4-H22 94°; C2-N3-C5-C6 -77°; C12-C13-C14-N15 117°; N3 on C5 axial; C17 on C5 equatorial; C11 on C10 equatorial; N3 on C5 axial; C6 on C5 equatorial; C9 on C10 equatorial; C14 on C13 equatorial; hydrogen bond N1-H···N7 2.12 Å	0.055
3	H18-N1-C2-N3 -70°; N1-C2-N3-N4 65°; C2-N3-N4-H22 -74°; C2-N3-C5-C6 -77°; C12-C13-C14-N15 157°; N3 on C5 axial; C17 on C5 equatorial; C11 on C10 equatorial; N3 on C5 axial; C6 on C5 equatorial; C9 on C10 equatorial; C14 on C13 equatorial	0.075
4	H18-N1-C2-N3 -58°; N1-C2-N3-N4 65°; C2-N3-N4-H22 -149°; C2-N3-C5-C6 -65°; C12-C13-C14-N15 98°; N3 on C5 axial; C17 on C5 equatorial; C11 on C10 equatorial; N3 on C5 axial; C6 on C5 equatorial; C9 on C10 equatorial; C14 on C13 equatorial	0.121
5	H18-N1-C2-N3 51°; N1-C2-N3-N4 69°; C2-N3-N4-H22 -72°; C2-N3-C5-C6 -64°; C12-C13-C14-N15 154°; N3 on C5 axial; C17 on C5 equatorial; C11 on C10 equatorial; N3 on C5 axial; C6 on C5 equatorial; C9 on C10 equatorial; C14 on C13 equatorial	0.178